Computed enthalpies of isomers of C11H13NO2S (gas phase, 298.15 K, ±0.2 kcal/mol)

| isomer | enthalpy above the lowest of these (kcal/mol) |
| --- | --- |
| C=C[C@@H](NC(C)=O)O/C=C\c1cccs1 | 0.0 |
| C=C[C@@H](NC(C)=O)O/C=C/c1cccs1 | 2.2 |